Vibrations, computed (gas phase, harmonic)

CC(C)(C)c1c[nH]cc1[C@](O)(F)CO, C10H16FNO2

Frequencies (harmonic, cm-1): 59, 86, 100, 131, 154, 182, 226, 256, 264, 289, 299, 311, 328, 348, 365, 382, 393, 422, 459, 468, 493, 538, 557, 600, 628, 651, 690, 774, 776, 816, 844, 881, 914, 948, 953, 964, 975, 1041, 1048, 1057, 1091, 1109, 1113, 1176, 1204, 1220, 1247, 1251, 1264, 1301, 1345, 1361, 1381, 1394, 1397, 1409, 1425, 1469, 1485, 1495, 1496, 1497, 1505, 1511, 1518, 1535, 1564, 1601, 3026, 3028, 3032, 3068, 3095, 3097, 3107, 3108, 3144, 3152, 3155, 3279, 3282, 3696, 3728, 3828
Zero-point energy: 6.934 eV
Entropy at 298.15 K (vibrations below 60 cm^-1 counted as 60): 486.2 J/(mol K)
Rotational constants (GHz): 0.967, 0.562, 0.428

CN(C)c1cc(F)nc(P(C)C)n1, C8H13FN3P

Frequencies (harmonic, cm-1): 24, 53, 80, 98, 118, 132, 147, 168, 186, 215, 227, 237, 248, 276, 282, 367, 390, 451, 537, 572, 598, 652, 690, 704, 740, 774, 824, 832, 857, 891, 925, 959, 979, 991, 1048, 1091, 1134, 1159, 1178, 1248, 1289, 1310, 1314, 1327, 1359, 1440, 1445, 1459, 1463, 1467, 1472, 1478, 1492, 1501, 1512, 1519, 1552, 1604, 1639, 3013, 3020, 3036, 3038, 3091, 3107, 3123, 3124, 3144, 3147, 3150, 3177, 3253
Zero-point energy: 5.651 eV
Entropy at 298.15 K (vibrations below 60 cm^-1 counted as 60): 509.1 J/(mol K)
Rotational constants (GHz): 0.942, 0.519, 0.346

C/N=C(/Cc1ccc(C)cc1)C1CC1, C13H17N

Frequencies (harmonic, cm-1): 17, 39, 49, 59, 74, 139, 144, 222, 235, 251, 275, 322, 340, 376, 415, 439, 476, 513, 582, 632, 652, 712, 749, 770, 804, 832, 843, 854, 859, 897, 931, 952, 964, 992, 1008, 1041, 1048, 1056, 1065, 1075, 1085, 1097, 1129, 1139, 1148, 1200, 1203, 1211, 1221, 1232, 1244, 1296, 1314, 1336, 1360, 1400, 1418, 1432, 1444, 1472, 1483, 1495, 1496, 1503, 1513, 1518, 1553, 1623, 1664, 1690, 3011, 3038, 3054, 3075, 3104, 3108, 3126, 3127, 3150, 3155, 3161, 3165, 3179, 3180, 3183, 3239, 3251
Zero-point energy: 7.311 eV
Entropy at 298.15 K (vibrations below 60 cm^-1 counted as 60): 499.1 J/(mol K)
Rotational constants (GHz): 1.301, 0.406, 0.372

C/N=C(\Cc1ccc(C)cc1)C1CC1, C13H17N

Frequencies (harmonic, cm-1): 16, 20, 24, 37, 70, 80, 137, 190, 201, 242, 307, 324, 340, 385, 413, 427, 463, 512, 586, 650, 662, 708, 754, 778, 803, 825, 835, 852, 854, 902, 926, 949, 965, 983, 1010, 1026, 1041, 1056, 1065, 1087, 1100, 1128, 1131, 1136, 1147, 1167, 1204, 1214, 1222, 1229, 1245, 1258, 1306, 1328, 1351, 1418, 1431, 1436, 1444, 1457, 1478, 1497, 1499, 1500, 1502, 1525, 1555, 1622, 1665, 1714, 3011, 3038, 3048, 3076, 3105, 3108, 3124, 3127, 3145, 3149, 3164, 3165, 3177, 3180, 3183, 3239, 3252
Zero-point energy: 7.297 eV
Entropy at 298.15 K (vibrations below 60 cm^-1 counted as 60): 507.4 J/(mol K)
Rotational constants (GHz): 1.238, 0.374, 0.342

FC[C@H](F)c1ccc(F)cc1, C8H7F3

Frequencies (harmonic, cm-1): 29, 76, 122, 186, 196, 302, 328, 400, 420, 437, 502, 548, 640, 670, 732, 806, 831, 844, 866, 911, 958, 981, 1009, 1035, 1099, 1117, 1142, 1178, 1228, 1268, 1283, 1321, 1327, 1360, 1383, 1425, 1451, 1499, 1556, 1647, 1663, 3048, 3064, 3123, 3175, 3210, 3218, 3223
Zero-point energy: 3.647 eV
Entropy at 298.15 K (vibrations below 60 cm^-1 counted as 60): 404.7 J/(mol K)
Rotational constants (GHz): 2.428, 0.593, 0.582